Calculated conformers (isolated molecules, atoms numbered as in the SMILES, hydrogens last, machine-learned potential, ±0.004 eV)

C#C[C@@H](CCC(=O)OC)COC:

{"conformer": "1", "shape": "C2-C3-C4-C5 -64°; C3-C4-C5-C6 -69°; C4-C5-C6-O7 -5°; C5-C6-O8-C9 180°; C2-C3-C10-O11 -178°", "relative_energy_ev": 0.000}
{"conformer": "2", "shape": "C2-C3-C4-C5 -63°; C3-C4-C5-C6 179°; C4-C5-C6-O7 -8°; C5-C6-O8-C9 179°; C2-C3-C10-O11 173°", "relative_energy_ev": 0.030}
{"conformer": "3", "shape": "C2-C3-C4-C5 -60°; C3-C4-C5-C6 -69°; C4-C5-C6-O7 -13°; C5-C6-O8-C9 179°; C2-C3-C10-O11 63°", "relative_energy_ev": 0.053}
{"conformer": "4", "shape": "C2-C3-C4-C5 -59°; C3-C4-C5-C6 -178°; C4-C5-C6-O7 -2°; C5-C6-O8-C9 180°; C2-C3-C10-O11 66°", "relative_energy_ev": 0.076}
{"conformer": "5", "shape": "C2-C3-C4-C5 64°; C3-C4-C5-C6 -174°; C4-C5-C6-O7 2°; C5-C6-O8-C9 -180°; C2-C3-C10-O11 -172°", "relative_energy_ev": 0.078}

C=C(C)[C@H]1C=C[C@H](F)C=C1:

{"conformer": "1", "shape": "C1-C2-C4-C5 118°", "relative_energy_ev": 0.000}
{"conformer": "2", "shape": "C1-C2-C4-C5 -20°", "relative_energy_ev": 0.046}